Vibrations of C=CC/C=C(/C)[N+](=O)[O-], C6H9NO2, calculated (gas phase, harmonic):

Frequencies (harmonic, cm-1): 39, 67, 89, 145, 195, 241, 299, 322, 389, 410, 483, 581, 604, 678, 760, 853, 893, 911, 938, 960, 1003, 1030, 1078, 1100, 1128, 1198, 1277, 1311, 1320, 1349, 1392, 1426, 1456, 1481, 1486, 1500, 1581, 1689, 1730, 3055, 3056, 3114, 3128, 3144, 3150, 3164, 3174, 3238
Zero-point energy: 90.9 kcal/mol
Entropy at 298.15 K (vibrations below 60 cm^-1 counted as 60): 405.7 J/(mol K)
Rotational constants (GHz): 3.238, 0.953, 0.797